## Electron affinities of radicals, calculated (isolated molecules, 298.15 K, from a machine-learned potential, ±0.03 eV)

radical: anion; electron affinity (eV)
COc1cccc(C(=O)[N]CN)c1: COc1cccc(C(=O)[N-]CN)c1; 3.068
COc1cccc(C(=O)NC[NH])c1: COc1cccc(C(=O)NC[NH-])c1; 1.505
COc1cccc(C(=O)[N]CNC(C)=O)c1: COc1cccc(C(=O)[N-]CNC(C)=O)c1; 3.393
COc1cccc(C(=O)NC[N]C(C)=O)c1: COc1cccc(C(=O)NC[N-]C(C)=O)c1; 3.288
[CH2]C(=O)NCNC(=O)c1cccc(OC)c1: [CH2-]C(=O)NCNC(=O)c1cccc(OC)c1; 1.985
COc1cccc(C(=O)[N]COC(C)=O)c1: COc1cccc(C(=O)[N-]COC(C)=O)c1; 3.300
[CH2]C(=O)OCNC(=O)c1cccc(OC)c1: [CH2-]C(=O)OCNC(=O)c1cccc(OC)c1; 2.308